# Electron affinities of radicals, calculated (gas phase, 298.15 K, ±0.5 kcal/mol)

radical,anion,electron affinity (kcal/mol)
C=CCOC(=O)[C](N)CO,C=CCOC(=O)[C-](N)CO,30.9
C=CCOC(=O)C([NH])CO,C=CCOC(=O)C([NH-])CO,40.4
[CH2]C(=O)NCOC(=O)C=Cc1ccc(Cl)cc1,[CH2-]C(=O)NCOC(=O)C=Cc1ccc(Cl)cc1,44.2
C=CCOC(=O)C(N)C[O],C=CCOC(=O)C(N)C[O-],55.9
CC(=O)[N]COC(=O)C=Cc1ccc(Cl)cc1,CC(=O)[N-]COC(=O)C=Cc1ccc(Cl)cc1,72.5
[O]C(=O)NC(F)(F)F,O=C([O-])NC(F)(F)F,95.6
O=C(O)[N]C(F)(F)F,O=C(O)[N-]C(F)(F)F,95.7